## Computed conformers (gas phase, atoms numbered as in the SMILES, hydrogens last, from a machine-learned potential, ±0.1 kcal/mol)

### CC(=O)c1ccc(Cc2ccccc2)o1

conformer: shape | relative energy (kcal/mol)
1: C1-C2-C4-C5 179°; C6-C7-C8-C9 -5°; C7-C8-C9-C10 -86° | 0.00
2: C1-C2-C4-C5 180°; C6-C7-C8-C9 116°; C7-C8-C9-C10 135° | 0.36
3: C1-C2-C4-C5 -179°; C6-C7-C8-C9 -111°; C7-C8-C9-C10 -115° | 0.39
4: C1-C2-C4-C5 1°; C6-C7-C8-C9 1°; C7-C8-C9-C10 86° | 0.93

### CC(C)c1ccc(C#N)o1

1: C1-C2-C4-C5 -118° | 0.00
2: C1-C2-C4-C5 62° | 1.12

19
CC(C)c1ccc(C#N)o1 conformer 1, 0.00 kcal/mol
C -1.0383 0.7319 1.8105
C 0.3303 0.3630 1.2384
C 1.1641 1.6140 0.9617
C 0.1895 -0.4666 0.0103
C 0.5768 -1.7303 -0.3132
C 0.1506 -1.9604 -1.6543
C -0.4662 -0.8140 -2.0461
C -1.0825 -0.4447 -3.2668
N -1.5787 -0.1639 -4.2757
O -0.4524 0.1091 -1.0431
H -1.5934 1.3424 1.0992
H -1.6272 -0.1571 2.0302
H -0.9188 1.3038 2.7296
H 0.8594 -0.2622 1.9604
H 0.6665 2.2456 0.2268
H 2.1495 1.3547 0.5781
H 1.2900 2.1907 1.8770
H 1.1041 -2.4116 0.3302
H 0.2765 -2.8443 -2.2530

19
CC(C)c1ccc(C#N)o1 conformer 2, 1.12 kcal/mol
C 0.2395 -1.8760 1.2490
C 0.4509 -0.3682 1.1213
C -0.3064 0.3834 2.2148
C 0.0469 0.1120 -0.2325
C -1.1337 0.1106 -0.9128
C -0.8784 0.7137 -2.1773
C 0.4422 1.0390 -2.1727
C 1.2682 1.6529 -3.1453
N 1.9268 2.1550 -3.9558
O 1.0215 0.6783 -0.9931
H 0.5717 -2.2217 2.2272
H -0.8176 -2.1220 1.1447
H 0.7912 -2.4189 0.4837
H 1.5160 -0.1516 1.2163
H -0.1467 1.4575 2.1400
H 0.0239 0.0514 3.1982
H -1.3770 0.1927 2.1353
H -2.0722 -0.2747 -0.5558
H -1.5667 0.8865 -2.9850

### CC(C)c1ccc(C(=O)O)o1

1: C1-C2-C4-C5 118°; C6-C7-C8-O9 -180°; C7-C8-O10-H21 -180° | 0.00
2: C1-C2-C4-C5 118°; C6-C7-C8-O9 0°; C7-C8-O10-H21 -180° | 0.09
3: C1-C2-C4-C5 -62°; C6-C7-C8-O9 -180°; C7-C8-O10-H21 -180° | 1.18
4: C1-C2-C4-C5 61°; C6-C7-C8-O9 0°; C7-C8-O10-H21 -180° | 1.25
5: C1-C2-C4-C5 117°; C6-C7-C8-O9 0°; C7-C8-O10-H21 0° | 2.03

### CC(C)c1ccc(C=O)o1

1: C1-C2-C4-C5 -118°; C6-C7-C8-O9 0° | 0.00
2: C1-C2-C4-C5 62°; C6-C7-C8-O9 0° | 1.06